Conformers (computed, isolated molecules, atoms numbered as in the SMILES, hydrogens last, from a machine-learned potential, ±0.1 kcal/mol):

**CS[C@H]1N[C@@H](Cl)C[C@H]1B(O)O**

| conformer | shape | energy above the lowest (kcal/mol) |
| --- | --- | --- |
| 1 | C1-S2-C3-N4 -74°; C7-C8-B9-O10 128°; C8-B9-O10-H21 -7°; C8-B9-O11-H22 -179° | 0.00 |
| 2 | C1-S2-C3-N4 58°; C7-C8-B9-O10 -57°; C8-B9-O10-H21 1°; C8-B9-O11-H22 -10° | 3.37 |
| 3 | C1-S2-C3-N4 -57°; C7-C8-B9-O10 -58°; C8-B9-O10-H21 0°; C8-B9-O11-H22 -3° | 4.31 |
| 4 | C1-S2-C3-N4 -60°; C7-C8-B9-O10 -164°; C8-B9-O10-H21 -175°; C8-B9-O11-H22 179° | 4.73 |
| 5 | C1-S2-C3-N4 59°; C7-C8-B9-O10 10°; C8-B9-O10-H21 178°; C8-B9-O11-H22 -177° | 6.57 |

**CS[C@H]1N[C@@H](Cl)C[C@@H]1B(O)O**

| conformer | shape | energy above the lowest (kcal/mol) |
| --- | --- | --- |
| 1 | C1-S2-C3-N4 -66°; C7-C8-B9-O10 -74°; C8-B9-O10-H21 179°; C8-B9-O11-H22 3° | 0.00 |
| 2 | C1-S2-C3-N4 -68°; C7-C8-B9-O10 -165°; C8-B9-O10-H21 1°; C8-B9-O11-H22 -1° | 0.16 |
| 3 | C1-S2-C3-N4 158°; C7-C8-B9-O10 -75°; C8-B9-O10-H21 178°; C8-B9-O11-H22 2° | 1.38 |
| 4 | C1-S2-C3-N4 -70°; C7-C8-B9-O10 104°; C8-B9-O10-H21 -178°; C8-B9-O11-H22 179° | 2.47 |
| 5 | C1-S2-C3-N4 67°; C7-C8-B9-O10 -70°; C8-B9-O10-H21 180°; C8-B9-O11-H22 -179° | 6.38 |

**C=C(/C=C/c1ccc([N+](=O)[O-])cc1)C(F)F**

| conformer | shape | energy above the lowest (kcal/mol) |
| --- | --- | --- |
| 1 | C1-C2-C3-C4 -180°; C3-C4-C5-C6 -172°; C7-C8-N9-O10 0°; C1-C2-C14-F15 -121° | 0.00 |
| 2 | C1-C2-C3-C4 31°; C3-C4-C5-C6 -167°; C7-C8-N9-O10 1°; C1-C2-C14-F15 -124° | 1.49 |
| 3 | C1-C2-C3-C4 -33°; C3-C4-C5-C6 167°; C7-C8-N9-O10 -180°; C1-C2-C14-F15 -125° | 2.17 |

**C=C(/C=C\c1ccc([N+](=O)[O-])cc1)C(F)F**

| conformer | shape | energy above the lowest (kcal/mol) |
| --- | --- | --- |
| 1 | C1-C2-C3-C4 -50°; C3-C4-C5-C6 137°; C7-C8-N9-O10 -2°; C1-C2-C14-F15 -124° | 0.00 |
| 2 | C1-C2-C3-C4 -51°; C3-C4-C5-C6 138°; C7-C8-N9-O10 178°; C1-C2-C14-F15 -1° | 0.89 |
| 3 | C1-C2-C3-C4 44°; C3-C4-C5-C6 -137°; C7-C8-N9-O10 -180°; C1-C2-C14-F15 3° | 1.27 |
| 4 | C1-C2-C3-C4 159°; C3-C4-C5-C6 -56°; C7-C8-N9-O10 -178°; C1-C2-C14-F15 9° | 1.65 |
| 5 | C1-C2-C3-C4 -180°; C3-C4-C5-C6 92°; C7-C8-N9-O10 -179°; C1-C2-C14-F15 -121° | 3.23 |

**CCOC1(C(=O)Nc2cnc([Si](C)(C)C)[nH]2)CCCCC1**

| conformer | shape | energy above the lowest (kcal/mol) |
| --- | --- | --- |
| 1 | C1-C2-O3-C4 166°; C2-O3-C4-C5 -75°; O3-C4-C5-O6 159°; C4-C5-N7-C8 -176°; C5-N7-C8-C9 -180°; O3 on C4 axial; C5 on C4 equatorial; hydrogen bond N16-H···O6 2.06 Å | 0.00 |
| 2 | C1-C2-O3-C4 167°; C2-O3-C4-C5 -75°; O3-C4-C5-O6 160°; C4-C5-N7-C8 -178°; C5-N7-C8-C9 -177°; O3 on C4 axial; C5 on C4 equatorial; hydrogen bond N16-H···O6 2.06 Å | 0.16 |
| 3 | C1-C2-O3-C4 -167°; C2-O3-C4-C5 72°; O3-C4-C5-O6 -152°; C4-C5-N7-C8 178°; C5-N7-C8-C9 177°; O3 on C4 equatorial; C5 on C4 axial; hydrogen bond N16-H···O6 2.06 Å | 1.38 |
| 4 | C1-C2-O3-C4 -166°; C2-O3-C4-C5 -165°; O3-C4-C5-O6 -174°; C4-C5-N7-C8 178°; C5-N7-C8-C9 -180°; O3 on C4 equatorial; C5 on C4 axial; hydrogen bond N7-H···O3 1.96 Å; hydrogen bond N16-H···O6 2.05 Å | 3.06 |
| 5 | C1-C2-O3-C4 111°; C2-O3-C4-C5 64°; O3-C4-C5-O6 -145°; C4-C5-N7-C8 -179°; C5-N7-C8-C9 178°; O3 on C4 equatorial; C5 on C4 axial; hydrogen bond N16-H···O6 2.05 Å | 3.60 |

**C=C(C)/C=C/OCc1ccc(F)cc1**

| conformer | shape | energy above the lowest (kcal/mol) |
| --- | --- | --- |
| 1 | C1-C2-C4-C5 -180°; C4-C5-O6-C7 2°; C5-O6-C7-C8 -74°; O6-C7-C8-C9 -35° | 0.00 |
| 2 | C1-C2-C4-C5 180°; C4-C5-O6-C7 3°; C5-O6-C7-C8 -75°; O6-C7-C8-C9 -30° | 0.00 |
| 3 | C1-C2-C4-C5 180°; C4-C5-O6-C7 0°; C5-O6-C7-C8 -180°; O6-C7-C8-C9 -89° | 0.04 |
| 4 | C1-C2-C4-C5 -180°; C4-C5-O6-C7 173°; C5-O6-C7-C8 -67°; O6-C7-C8-C9 -43° | 1.04 |
| 5 | C1-C2-C4-C5 -180°; C4-C5-O6-C7 -171°; C5-O6-C7-C8 -65°; O6-C7-C8-C9 -43° | 1.10 |